Enthalpies of isomers, computed (gas phase, 298.15 K)

C10H19N3O (±1 kJ/mol):

isomer                              relative enthalpy (kJ/mol)
C1CN[C@@H]2NCO[C@H]3CCNC[C@@]23C1   0.0
C1CN[C@@H]2NCO[C@@H]3CCNC[C@]23C1   3.5
C1CN[C@@H]2NCO[C@@H]3CCNC[C@@]23C1  7.1
C1CN[C@@H]2NCO[C@H]3CCNC[C@]23C1    49.8

C10H16N2O6 (±1.2 kJ/mol):

isomer                                          relative enthalpy (kJ/mol)
C=C[C@@]1(CN)N[C@@H](C(=O)OC)O[C@]1(OC)C(=O)O   0.0
C=C[C@@]1(CN)N[C@H](C(=O)OC)O[C@]1(OC)C(=O)O    8.3
C=C[C@@]1(CN)N[C@H](C(=O)OC)O[C@@]1(OC)C(=O)O   11.2
C=C[C@@]1(CN)N[C@@H](C(=O)OC)O[C@@]1(OC)C(=O)O  12.7

C15H23F2N3O2S2 (±1.4 kJ/mol):

isomer                                                        relative enthalpy (kJ/mol)
O/N=C/[C@@](/N=C/N1CCCSC1)(S[C@@H]1CO1)[C@@H]1CCC[C@H]1C(F)F  0.0
O/N=C/[C@@](/N=C/N1CCCSC1)(S[C@@H]1CO1)[C@H]1CCC[C@@H]1C(F)F  6.8
O/N=C/[C@@](/N=C\N1CCCSC1)(S[C@@H]1CO1)[C@@H]1CCC[C@H]1C(F)F  25.9
O/N=C/[C@@](/N=C\N1CCCSC1)(S[C@H]1CO1)[C@H]1CCC[C@H]1C(F)F    64.0

C13H23N7OS (±1.3 kJ/mol):

isomer                                                         relative enthalpy (kJ/mol)
N#C[C@@H]1C[C@@]2(CN)S[C@@H](NN)N[C@H]2[C@H](C(=O)NC2CCC2)N1   0.0
N#C[C@@H]1C[C@@]2(CN)S[C@H](NN)N[C@@H]2[C@@H](C(=O)NC2CCC2)N1  23.7
N#C[C@@H]1C[C@@]2(CN)S[C@@H](NN)N[C@@H]2[C@H](C(=O)NC2CCC2)N1  36.2
N#C[C@@H]1C[C@@]2(CN)S[C@H](NN)N[C@@H]2[C@H](C(=O)NC2CCC2)N1   42.5

C4H8BNO3 (±0.8 kJ/mol):

isomer               relative enthalpy (kJ/mol)
C/C(=C/C(N)=O)B(O)O  0.0
C/C(=C\C(N)=O)B(O)O  27.0

C15H23N3OS (±1.3 kJ/mol):

isomer                                   relative enthalpy (kJ/mol)
CC(C)(CCCO)[C@@]12Cc3nncnc3C[C@@H]1CCS2  0.0
CC(C)(CCCO)[C@@]12Cc3nncnc3C[C@H]1CCS2   27.8

C16H16F3N3O2 (±1.4 kJ/mol):

isomer                                           relative enthalpy (kJ/mol)
O=C(N[C@@H]1CCCC[C@@H]1OC(F)(F)F)c1cccc2cncnc12  0.0
O=C(N[C@@H]1CCCC[C@H]1OC(F)(F)F)c1cccc2cncnc12   4.6

C10H16N4O (±3 kJ/mol):

isomer                                  relative enthalpy (kJ/mol)
NCc1nc2c([nH]1)[C@@H](CN)[C@H](C=O)CC2  0.0
O=C(c1cnc[nH]1)C1CNCCCNC1               77.9
CC(C)NN[C@@H]1CCc2cnnc(O)c21            170.6
NN[C@@H]1CCC[C@@H]1[C@@H](O)c1cccnn1    209.6
CN(C)[C@@H]1NCCc2c(/C=N/O)c[nH]c21      214.9